Tautomeric equilibria (calculated, isolated molecules, 298.15 K, machine-learned potential, ±0.018 eV)

tautomer A: tautomer B | ΔH (A to B) (eV) | ΔG (A to B) (eV) | B at equilibrium (%)
- NC(=O)c1cc(N)n[nH]1: NC1=CC(=C(N)O)N=N1 | 1.089 | 1.120 | <1
- NC(=O)c1cc(N)n[nH]1: NC(=O)C1C=C(N)N=N1 | 1.139 | 1.160 | <1
- NC(=O)c1cc(N)n[nH]1: N=C(O)C1C=C(N)N=N1 | 1.724 | 1.755 | <1
- NC(=O)c1cc(N)n[nH]1: N=C1CC(C(N)=O)N=N1 | 1.133 | 1.156 | <1